**Conformers, computed (gas phase, atoms numbered as in the SMILES, hydrogens last, ±0.1 kcal/mol)**

Cc1ccc(/C(CC=O)=N\O)cc1:

| conformer | shape | ΔE (kcal/mol) |
| --- | --- | --- |
| 1 | C4-C5-C6-C7 -28°; C5-C6-C7-C8 89°; C6-C7-C8-O9 -127°; C6-N10-O11-H22 -177° | 0.00 |
| 2 | C4-C5-C6-C7 -31°; C5-C6-C7-C8 -55°; C6-C7-C8-O9 135°; C6-N10-O11-H22 -176° | 0.18 |
| 3 | C4-C5-C6-C7 30°; C5-C6-C7-C8 56°; C6-C7-C8-O9 -133°; C6-N10-O11-H22 176° | 0.20 |
| 4 | C4-C5-C6-C7 142°; C5-C6-C7-C8 -164°; C6-C7-C8-O9 -129°; C6-N10-O11-H22 -175° | 0.70 |
| 5 | C4-C5-C6-C7 -97°; C5-C6-C7-C8 74°; C6-C7-C8-O9 9°; C6-N10-O11-H22 -180° | 1.24 |

N=C=NCO:

| conformer | shape | ΔE (kcal/mol) |
| --- | --- | --- |
| 1 | C2-N3-C4-O5 -12°; N3-C4-O5-H9 -74° | 0.00 |
| 2 | C2-N3-C4-O5 109°; N3-C4-O5-H9 59° | 0.19 |
| 3 | C2-N3-C4-O5 -128°; N3-C4-O5-H9 -55° | 0.48 |
| 4 | C2-N3-C4-O5 -6°; N3-C4-O5-H9 173° | 1.32 |

NCC(=O)OC(=O)CCF:

| conformer | shape | ΔE (kcal/mol) |
| --- | --- | --- |
| 1 | H11-N1-C2-C3 59°; N1-C2-C3-O4 2°; C2-C3-O5-C6 -151°; C3-O5-C6-O7 28°; O5-C6-C8-C9 -175° | 0.00 |
| 2 | H11-N1-C2-C3 -60°; N1-C2-C3-O4 -2°; C2-C3-O5-C6 170°; C3-O5-C6-O7 143°; O5-C6-C8-C9 -146° | 0.06 |
| 3 | H11-N1-C2-C3 58°; N1-C2-C3-O4 -2°; C2-C3-O5-C6 165°; C3-O5-C6-O7 138°; O5-C6-C8-C9 -55° | 0.36 |
| 4 | H11-N1-C2-C3 -60°; N1-C2-C3-O4 14°; C2-C3-O5-C6 -39°; C3-O5-C6-O7 -9°; O5-C6-C8-C9 -154° | 0.37 |
| 5 | H11-N1-C2-C3 57°; N1-C2-C3-O4 13°; C2-C3-O5-C6 -37°; C3-O5-C6-O7 -16°; O5-C6-C8-C9 -48° | 0.38 |

CCOC(C)=S:

| conformer | shape | ΔE (kcal/mol) |
| --- | --- | --- |
| 1 | C1-C2-O3-C4 179°; C2-O3-C4-C5 179° | 0.00 |
| 2 | C1-C2-O3-C4 -86°; C2-O3-C4-C5 179° | 0.49 |
| 3 | C1-C2-O3-C4 180°; C2-O3-C4-C5 0° | 7.44 |

COCCCCCCl:

| conformer | shape | ΔE (kcal/mol) |
| --- | --- | --- |
| 1 | C1-O2-C3-C4 178°; O2-C3-C4-C5 -63°; C3-C4-C5-C6 -180°; C4-C5-C6-C7 -179°; C5-C6-C7-Cl8 -66° | 0.00 |
| 2 | C1-O2-C3-C4 179°; O2-C3-C4-C5 -65°; C3-C4-C5-C6 175°; C4-C5-C6-C7 58°; C5-C6-C7-Cl8 60° | 0.17 |
| 3 | C1-O2-C3-C4 -180°; O2-C3-C4-C5 76°; C3-C4-C5-C6 -62°; C4-C5-C6-C7 -55°; C5-C6-C7-Cl8 -59° | 0.17 |
| 4 | C1-O2-C3-C4 179°; O2-C3-C4-C5 55°; C3-C4-C5-C6 59°; C4-C5-C6-C7 177°; C5-C6-C7-Cl8 -67° | 0.34 |
| 5 | C1-O2-C3-C4 -180°; O2-C3-C4-C5 -179°; C3-C4-C5-C6 -180°; C4-C5-C6-C7 -177°; C5-C6-C7-Cl8 -65° | 0.41 |

CC[P@](CS)C[Si](C)(C)Oc1cc(OC(F)(F)F)c[nH]1:

| conformer | shape | ΔE (kcal/mol) |
| --- | --- | --- |
| 1 | C1-C2-P3-C4 -70°; C2-P3-C4-S5 -57°; P3-C4-S5-H28 95°; C2-P3-C6-Si7 167°; P3-C6-Si7-C8 -179° | 0.00 |
| 2 | C1-C2-P3-C4 -76°; C2-P3-C4-S5 -174°; P3-C4-S5-H28 -54°; C2-P3-C6-Si7 -91°; P3-C6-Si7-C8 -79° | 0.23 |
| 3 | C1-C2-P3-C4 -72°; C2-P3-C4-S5 98°; P3-C4-S5-H28 178°; C2-P3-C6-Si7 -152°; P3-C6-Si7-C8 -170° | 0.86 |
| 4 | C1-C2-P3-C4 46°; C2-P3-C4-S5 64°; P3-C4-S5-H28 176°; C2-P3-C6-Si7 -85°; P3-C6-Si7-C8 -89° | 2.09 |
| 5 | C1-C2-P3-C4 178°; C2-P3-C4-S5 79°; P3-C4-S5-H28 -166°; C2-P3-C6-Si7 -109°; P3-C6-Si7-C8 -74° | 3.51 |